# Geometry (calculated, gas phase, Å, at the energy minimum)

## CNCC#N, C3H6N2

Rotational constants (GHz): 10.911, 3.404, 2.838

11
C3H6N2
C -1.2299 0.8837 0.7907
H 0.7388 0.9267 -1.0556
H -0.8146 -1.0058 -1.0016
H 0.4888 -1.8385 -0.1381
C 0.2295 0.6482 0.8813
C 0.2694 -1.0445 -0.8508
N -2.3659 1.0568 0.6602
N 0.8352 0.2040 -0.3556
H 0.4006 -0.1031 1.6517
H 0.7458 -1.2983 -1.7939
H 0.7023 1.5707 1.2116

## Cc1ccc(/C=N/c2ccccc2S(N)(=O)=O)cc1, C14H14N2O2S

Rotational constants (GHz): 0.703, 0.177, 0.150

33
C14H14N2O2S
C -0.9908 -3.7904 -1.6876
H -0.2343 -2.6469 -3.3410
C -0.6547 -1.4271 -0.2067
N 2.2502 2.1014 -1.3305
S 2.6709 2.1989 0.2443
H -1.7420 -5.7864 -1.9485
C 1.2843 3.8496 1.9134
C 0.0318 1.9783 1.0072
H 0.0593 -0.5715 -2.0403
H -0.7842 -0.3046 1.6527
C -0.4935 -0.2217 0.6014
H -1.7089 -4.6340 0.1467
O 3.6291 3.2500 0.3491
C 1.2153 2.7244 1.1028
C -1.1417 -5.0541 -2.4839
H 2.2163 4.3930 1.9677
H 2.1152 3.0175 -1.7352
O 2.9645 0.8743 0.6765
C 0.1665 4.2530 2.6363
H 0.2191 5.1297 3.2648
H -2.0129 1.8556 1.6231
C -1.1525 -2.5790 0.3987
C -1.0849 2.4012 1.7274
C -0.3254 -1.4626 -1.5657
H -0.1669 -5.4997 -2.6842
C -1.0147 3.5283 2.5388
H -1.8905 3.8432 3.0883
C -1.3198 -3.7476 -0.3360
H -1.6158 -4.8570 -3.4443
H -1.4090 -2.5601 1.4503
H 1.4382 1.4997 -1.4335
C -0.4928 -2.6285 -2.2902
N -0.0254 0.8730 0.1379

## C=C/C=C(/O)CC(C)=O, C7H10O2

Rotational constants (GHz): 2.761, 0.934, 0.745

19
C7H10O2
H -0.7800 2.3860 2.6797
H 2.0075 -1.1249 -1.3269
H -0.6197 2.2247 0.9090
H -0.0976 0.2364 -4.1389
H 1.2980 -1.2523 2.0016
H -0.8488 0.0058 -1.8616
C 1.0070 -0.8107 -1.0558
C -0.6631 -0.5907 0.8411
O 1.5582 -1.4995 1.1024
O 0.2045 0.0689 2.9446
C -1.0221 1.7738 1.8174
C -0.4475 0.3991 1.9728
H 1.5627 -0.4397 -3.6871
H -2.1031 1.7077 1.6911
C 0.6641 -0.9544 0.2353
C 0.1624 -0.2917 -2.1108
H -1.3399 -0.1913 0.0933
H -1.1068 -1.4898 1.2753
C 0.5641 -0.1573 -3.3824

## NC/C=C/C=C/c1ccco1, C9H11NO

Rotational constants (GHz): 5.241, 0.332, 0.318

22
C9H11NO
H -0.7844 -3.9141 0.0545
O 0.2544 2.9086 0.1475
H 0.0513 4.9596 -0.0150
C -1.4822 -1.9429 -0.2987
C 1.2539 2.0693 0.5456
H -2.5068 -3.6874 0.3465
C -1.6871 -3.4214 -0.3244
H -1.3171 -3.6687 -2.3169
H -2.2589 -4.8379 -1.6910
C 0.7307 4.1763 0.2644
C 1.0086 0.6520 0.5167
H 2.6186 5.0344 0.9100
H -2.3113 -1.3362 -0.6473
H 0.4832 -1.9742 0.4293
H -0.9609 0.7072 -0.2112
C -0.1417 0.0782 0.1168
C -0.3447 -1.3540 0.0979
C 2.0052 4.1711 0.7252
N -2.0759 -3.8439 -1.6713
H 3.2817 2.3940 1.2643
C 2.3495 2.7971 0.9100
H 1.8338 0.0329 0.8473

## NC/C=C\C=C/c1ccco1, C9H11NO

Rotational constants (GHz): 3.879, 0.421, 0.391

22
C9H11NO
C 0.4453 -0.5702 0.6380
C 3.0796 1.0195 0.9132
H -3.1238 0.2617 -2.8567
C 2.0048 1.2062 -0.1150
N 3.2344 2.1563 1.8275
C -2.9648 -1.9057 -0.3915
H 4.0385 0.8700 0.4151
C -2.9765 -0.4045 -2.0274
H -4.6887 -1.7263 -1.8285
H 2.1777 2.0126 -0.8208
H 2.3393 2.3723 2.2484
H 2.9029 0.1299 1.5133
H 1.1251 -0.8495 1.4315
C -0.7000 -1.2835 0.5715
C 0.8498 0.5225 -0.2253
H 3.5069 2.9814 1.3086
H 0.1660 0.8058 -1.0117
H -0.8442 -2.0646 1.3070
O -1.8093 -0.2539 -1.3473
C -1.8082 -1.1794 -0.3429
C -3.7231 -1.3990 -1.4882
H -3.2315 -2.7017 0.2811